**Geometry, calculated (isolated molecules, Å, at the energy minimum)**

**COC(=O)[C@H]1CC[C@@H](OC(C)=O)[C@@H](Cl)C1, C10H15ClO4**

30
C10H15ClO4
Cl 2.194 2.291 1.091
O 1.759 -0.690 0.945
O 2.294 -1.955 2.728
H 4.087 -1.577 0.219
H -3.612 0.941 -3.513
C 0.822 0.035 1.754
H -1.188 -0.148 2.445
C -1.824 0.463 -1.649
H -1.999 1.366 -4.105
C -1.118 -0.812 0.389
H -0.359 -1.680 2.227
H -1.977 1.168 0.334
C 3.406 -2.323 0.623
O -1.825 -0.530 -2.329
C -2.790 1.645 -3.414
H 0.772 0.763 -0.926
H 3.958 -3.095 1.146
H 2.856 -2.755 -0.211
H -3.127 2.657 -3.604
O -2.297 1.648 -2.070
H -2.085 -1.312 0.437
C 0.645 1.398 1.112
H 1.234 0.136 2.756
H -0.058 2.306 -0.700
H -0.019 1.981 1.750
C -1.274 0.564 -0.247
H -0.480 -1.422 -0.249
C 0.071 1.306 -0.290
C -0.513 -0.697 1.783
C 2.448 -1.667 1.569

Rotational constants (GHz): 0.823, 0.303, 0.260

**COC(=O)[C@H]1CC[C@H](S)C[C@H]1C, C9H16O2S**

28
C9H16O2S
H -1.734 -1.584 -0.831
H 0.771 -0.175 -3.238
H -1.047 -0.793 1.324
H 1.202 -1.918 -1.556
C 0.558 0.777 -1.305
H 0.488 1.788 -1.708
C 1.052 -1.111 1.176
H -1.311 2.598 3.726
C -0.490 2.658 3.021
C -0.310 0.663 -0.059
S -0.284 -2.904 -3.038
H -0.644 -2.780 -0.146
C -0.289 -0.759 0.539
C -0.693 -1.765 -0.543
H -0.398 3.664 2.621
H 0.447 2.379 3.496
H -1.535 -2.467 -3.232
H 1.874 -1.067 0.463
H 1.292 -0.431 1.994
H -0.890 -0.025 -2.687
H -1.349 0.881 -0.326
O 1.091 2.350 0.963
C 0.168 -1.657 -1.797
O -0.814 1.735 1.976
H 1.605 0.629 -1.038
C 0.091 1.678 0.982
C 0.132 -0.242 -2.358
H 1.017 -2.122 1.582

Rotational constants (GHz): 2.080, 0.387, 0.363

**COC(=O)[C@H]1CC[C@H](S)C[C@@H]1C, C9H16O2S**

28
C9H16O2S
H -1.251 -1.448 1.876
C 0.411 -0.885 0.613
H -0.693 -3.100 -2.927
S 0.644 -3.033 -2.950
H -0.589 3.190 2.970
H 0.279 -2.201 2.326
H -0.081 4.119 1.552
H 1.868 -1.505 -1.694
O -1.063 2.336 1.138
H 0.567 -0.122 -3.264
H 1.480 -0.687 0.739
H 1.400 0.984 -1.195
C -0.866 3.490 1.963
O 1.075 1.793 1.548
C 0.145 -0.381 -2.293
C -0.176 -1.279 1.962
H -0.150 1.666 -1.674
H -0.828 -2.252 -0.497
C 0.335 0.762 -1.303
H -0.008 -0.506 2.710
H -1.816 4.012 1.965
H 0.726 -2.922 -0.029
H -0.924 -0.563 -2.446
C -0.227 0.397 0.077
C 0.023 1.556 1.008
C 0.787 -1.658 -1.771
C 0.238 -2.018 -0.398
H -1.308 0.256 -0.007

Rotational constants (GHz): 1.888, 0.388, 0.349

**COC(=O)[C@H]1CC[C@@H](S)C[C@@H]1C, C9H16O2S**

28
C9H16O2S
C -1.635 0.010 2.090
H -0.076 3.204 -0.106
C -1.426 1.180 1.133
H -0.827 2.226 -1.367
C -1.549 -1.316 1.337
H -1.654 -2.148 2.032
H 0.720 1.127 1.020
H -2.623 0.097 2.545
H 2.928 -0.187 -3.116
O 1.134 -0.892 -2.343
H -2.391 -1.359 0.639
C -0.063 -0.255 -0.403
H 0.931 2.232 -1.175
H 2.979 -1.836 -2.477
H -0.247 -2.373 -0.013
C -0.250 -1.441 0.553
H -0.849 -0.286 -1.162
C 1.267 -0.414 -1.095
H 2.106 -1.504 -4.000
O 2.336 -0.180 -0.588
S -0.548 0.076 3.553
C 2.374 -1.118 -3.023
C -0.017 2.254 -0.637
C -0.130 1.086 0.334
H 0.601 -1.481 1.236
H -2.266 1.192 0.429
H -1.451 2.121 1.683
H 0.626 -0.013 2.920

Rotational constants (GHz): 1.508, 0.458, 0.427

**CO[C@H]1C[C@@H](CO)CC[C@@H]1Br, C8H15BrO2**

26
C8H15BrO2
H -2.849 2.411 0.418
H 0.689 -2.942 0.366
H -0.701 1.589 0.462
H 2.358 1.122 -1.679
H -4.020 1.542 -0.596
H 0.906 -0.141 1.527
C 1.760 -0.525 -0.397
H 0.021 0.613 -2.313
H 0.032 -2.437 1.922
O 2.097 -2.552 1.745
C -3.092 1.449 -0.041
H -0.880 -1.222 -0.700
H 2.764 -0.703 -0.016
H 2.204 -2.044 2.551
O -2.096 1.068 -0.964
H -3.226 0.703 0.747
C -0.829 0.886 -0.372
C 0.725 -0.819 0.681
C 0.233 1.185 -1.411
C 1.634 0.913 -0.893
H 1.606 -1.220 -1.229
H -1.431 -0.738 0.899
C 0.826 -2.246 1.194
H 1.844 1.604 -0.073
C -0.673 -0.547 0.136
Br 0.099 3.052 -1.966

Rotational constants (GHz): 1.289, 0.414, 0.326

**CO[C@H]1C[C@H](Cl)CC[C@@H]1S(C)(=O)=O, C8H15ClO3S**

28
C8H15ClO3S
C 1.979 1.240 1.724
H 1.766 0.776 2.689
C 0.270 0.033 0.642
Cl -0.315 -3.014 1.601
C -1.029 -1.286 -1.054
H -2.242 -1.831 2.151
O 0.247 0.048 -3.274
H -1.514 0.462 1.732
H 1.744 2.383 -2.797
H -0.257 -2.056 -1.099
S 0.834 0.420 -2.017
O 0.818 1.310 0.914
C -2.058 -1.649 0.010
C -0.761 -0.331 1.705
C -1.469 -1.643 1.410
H 0.049 2.619 -2.296
H 1.339 2.508 -1.051
C 1.004 2.177 -2.027
H 2.763 0.674 1.217
C -0.377 0.060 -0.733
H 1.070 -0.713 0.621
H 2.313 2.260 1.890
H -0.286 -0.372 2.685
O 2.088 -0.158 -1.619
H -1.117 0.865 -0.782
H -2.871 -0.917 -0.001
H -2.493 -2.624 -0.206
H -1.495 -1.239 -2.035

Rotational constants (GHz): 0.935, 0.465, 0.378